**Reaction enthalpies from bond strengths, computed (gas phase, 298.15 K, bond dissociation enthalpies in kJ/mol, ±2 kJ/mol)**

CC1CCCCC1CN + hydrogen ([H][H]) → ammonia (N) + CC1CCCCC1C; broken N-C in CC1CCCCC1CN 355.1, H-H in hydrogen ([H][H]) 435.4; formed N-H in ammonia (N) 448.6, C-H in CC1CCCCC1C 424.8; ΔH 790.5 - 873.4 = -82.9 kJ/mol

CC1CCCCC1CO + hydrogen chloride (Cl) → CC1CCCCC1Cl + methanol (CO); broken C-C in CC1CCCCC1CO 355.5, Cl-H in hydrogen chloride (Cl) 431.1; formed C-Cl in CC1CCCCC1Cl 361.3, C-H in methanol (CO) 401.6; ΔH 786.6 - 762.9 = 23.7 kJ/mol